Bond dissociation enthalpies of CC#CC=CC(O)S (calculated, gas phase, 298.15 K, machine-learned potential, ±1.9 kJ/mol)

bond,radicals formed,bond dissociation enthalpy (kJ/mol)
C-C,[C]#CC + [CH]=CC(O)S,581
C-C,methyl radical ([CH3]) + [C]#CC=CC(O)S,516
C-H,CC#CC=[C]C(O)S + hydrogen atom ([H]),467
O-H,CC#CC=CC([O])S + hydrogen atom ([H]),435
C-H,CC#C[C]=CC(O)S + hydrogen atom ([H]),424
C-C,[CH]=CC#CC + O[CH]S,407
C-H,[CH2]C#CC=CC(O)S + hydrogen atom ([H]),368
S-H,CC#CC=CC(O)[S] + hydrogen atom ([H]),366
C-H,CC#CC=C[C](O)S + hydrogen atom ([H]),319
C-O,CC#CC=C[CH]S + hydroxyl radical ([OH]),313
C-S,CC#CC=C[CH]O + sulfanyl radical ([SH]),226